A relaxed molecule: computed positions (Å); atoms in the order of the SMILES, hydrogens last

atom x y z
C1 3.84 -3.88 1.17
C2 2.86 -3.55 0.34
C3 2.85 -2.29 -0.48
C4 1.74 -1.37 -0.07
C5 0.86 -0.60 -0.79
C6 0.08 0.08 0.17
C7 -1.01 1.03 -0.04
C8 -1.50 1.28 -1.33
C9 -2.53 2.19 -1.54
C10 -3.07 2.84 -0.44
N11 -4.16 3.80 -0.65
O12 -4.61 4.37 0.33
O13 -4.54 3.97 -1.80
C14 -2.61 2.61 0.85
C15 -1.58 1.71 1.05
N16 0.45 -0.26 1.41
N17 1.46 -1.13 1.23
H18 4.72 -3.26 1.29
H19 3.80 -4.79 1.75
H20 1.99 -4.19 0.25
H21 3.81 -1.78 -0.38
H22 2.71 -2.52 -1.53
H23 0.81 -0.53 -1.87
H24 -1.07 0.77 -2.17
H25 -2.91 2.39 -2.52
H26 -3.06 3.14 1.68
H27 -1.21 1.51 2.04
H28 1.88 -1.56 2.03

Bonds of each atom but hydrogen, with their lengths:
C1: C2 1.33, H18 1.08, H19 1.08
C2: C1 1.33, C3 1.50, H20 1.08
C3: C2 1.50, C4 1.50, H21 1.09, H22 1.08
C4: C3 1.50, C5 1.37, N17 1.35
C5: C4 1.37, C6 1.41, H23 1.08
C6: C5 1.41, C7 1.46, N16 1.34
C7: C6 1.46, C8 1.40, C15 1.41
C8: C7 1.40, C9 1.39, H24 1.07
C9: C8 1.39, C10 1.39, H25 1.07
C10: C9 1.39, N11 1.47, C14 1.39
N11: C10 1.47, O12 1.22, O13 1.22
O12: N11 1.22
O13: N11 1.22
C14: C10 1.39, C15 1.38, H26 1.08
C15: C7 1.41, C14 1.38, H27 1.08
N16: C6 1.34, N17 1.35
N17: C4 1.35, N16 1.35, H28 1.00

Double bonds: C1=C2, N11=O12
Aromatic bonds: C4:C5, C4:N17, C5:C6, C6:N16, C7:C8, C7:C15, C8:C9, C9:C10, C10:C14, C14:C15, N16:N17

SMILES: C=CCc1cc(-c2ccc([N+](=O)[O-])cc2)n[nH]1